Distorted molecules, calculated positions (bohr) and forces (hartree/bohr, ±0.00018). Atoms in the order of the SMILES, hydrogens last

# O=C[C@@H]1CC[C@@H](Oc2ccccc2)C1=O

Energy above the relaxed shape: 0.0251 hartree

atom x y z Fx Fy Fz
O1 -1.254 0.358 8.894 -0.0071 -0.0188 -0.0347
C2 -1.984 -0.809 7.016 -0.0146 0.0129 0.0458
C3 -0.456 -1.367 4.728 0.0451 -0.0234 0.0064
C4 2.309 -0.261 4.770 -0.0259 0.0041 0.0297
C5 2.028 2.286 3.517 -0.0183 0.0001 -0.0457
C6 0.146 1.752 1.228 0.0293 -0.0197 0.0483
O7 1.652 0.403 -0.490 -0.0027 -0.0048 -0.0256
C8 0.714 0.051 -2.914 0.0165 -0.0136 0.0006
C9 -1.739 0.570 -3.670 -0.0248 0.0207 0.0566
C10 -2.494 0.153 -6.062 -0.0430 0.0052 -0.0519
C11 -0.879 -0.837 -7.915 -0.0283 0.0140 0.0213
C12 1.477 -1.423 -7.176 0.0549 -0.0113 0.0129
C13 2.360 -1.026 -4.666 -0.0494 0.0128 -0.0235
C14 -1.675 -0.152 2.559 -0.0268 0.0350 -0.0461
O15 -3.860 -0.371 1.889 0.0047 -0.0082 0.0094
H16 -3.983 -1.528 6.950 0.0131 0.0050 -0.0014
H17 -0.445 -3.457 4.419 -0.0036 0.0143 0.0042
H18 2.916 0.020 6.745 -0.0006 -0.0071 -0.0091
H19 3.558 -1.508 3.791 0.0083 -0.0051 -0.0065
H20 3.757 3.057 2.724 0.0016 0.0019 0.0045
H21 1.075 3.638 4.687 0.0000 0.0074 0.0126
H22 -0.734 3.372 0.392 -0.0075 0.0074 -0.0026
H23 -3.184 1.258 -2.257 0.0212 -0.0081 -0.0187
H24 -4.487 0.696 -6.643 0.0275 -0.0095 0.0108
H25 -1.496 -1.114 -9.790 -0.0060 -0.0023 -0.0166
H26 2.797 -2.164 -8.591 -0.0034 0.0012 0.0093
H27 4.171 -1.482 -4.141 0.0399 -0.0098 0.0103

Bond to hydrogen, length, relaxed length, force on H away from its neighbour:
C2–H16 2.125 2.080 -0.0140
C3–H17 2.113 2.062 -0.0148
C4–H18 2.085 2.053 -0.0098
C4–H19 2.018 2.055 0.0114
C5–H20 2.052 2.055 0.0003
C5–H21 2.026 2.064 0.0122
C6–H22 2.024 2.059 0.0103
C9–H23 2.135 2.038 -0.0293
C10–H24 2.146 2.042 -0.0309
C11–H25 1.993 2.040 0.0178
C12–H26 2.072 2.042 -0.0089
C13–H27 1.940 2.040 0.0423

# C=C[C@@H](OC/C=C/c1ccccc1)c1cccs1

Energy above the relaxed shape: 0.0569 hartree

atom x y z Fx Fy Fz
C1 -1.389 8.005 -0.021 0.0325 -0.0430 -0.0221
C2 -2.570 6.382 1.508 0.0138 -0.0204 -0.0145
C3 -2.112 3.436 1.469 0.0112 0.0584 0.0083
O4 -1.452 2.828 4.050 -0.0123 0.0146 -0.0303
C5 -0.825 0.297 4.232 -0.0230 -0.0381 0.0492
C6 1.433 -0.501 2.822 0.0506 0.0667 0.0424
C7 1.547 -2.152 1.042 -0.0739 -0.0565 -0.0199
C8 3.579 -3.051 -0.395 0.0291 -0.0309 -0.0383
C9 3.236 -5.111 -2.184 -0.0183 0.0253 0.0413
C10 5.203 -6.059 -3.571 0.0111 0.0495 0.0232
C11 7.550 -4.894 -3.474 -0.0322 0.0197 0.0548
C12 7.913 -3.043 -1.601 0.0425 0.0237 -0.0233
C13 5.973 -2.031 -0.130 0.0150 -0.0342 -0.0291
C14 -4.384 2.162 0.448 -0.0206 0.0166 0.0645
C15 -4.647 0.761 -1.596 0.0351 -0.0204 -0.0365
C16 -7.057 -0.314 -1.818 -0.0263 -0.0301 -0.0511
C17 -8.743 0.357 -0.028 0.0089 0.0037 0.0221
S18 -7.321 2.211 2.312 0.0245 -0.0045 -0.0326
H19 0.119 7.189 -1.357 -0.0246 0.0181 0.0200
H20 -1.736 9.978 -0.083 -0.0035 0.0126 0.0016
H21 -3.975 7.112 2.750 -0.0107 -0.0025 0.0115
H22 -0.447 3.059 0.253 -0.0106 0.0004 0.0023
H23 -2.452 -0.957 3.678 0.0107 0.0105 0.0024
H24 -0.637 0.058 6.381 0.0043 -0.0035 -0.0305
H25 3.249 0.563 3.262 -0.0252 -0.0101 -0.0013
H26 -0.286 -3.200 0.739 0.0169 0.0108 -0.0026
H27 1.336 -5.933 -2.161 0.0086 0.0005 -0.0068
H28 4.978 -7.440 -4.847 -0.0142 -0.0525 -0.0420
H29 9.027 -5.569 -4.524 0.0349 -0.0123 -0.0256
H30 9.870 -2.096 -1.571 -0.0325 -0.0171 0.0054
H31 6.472 -0.637 1.170 0.0003 0.0216 0.0188
H32 -2.974 0.381 -2.877 -0.0264 0.0047 0.0151
H33 -7.591 -1.567 -3.472 0.0066 0.0173 0.0246
H34 -10.635 -0.331 0.227 -0.0025 0.0015 -0.0012

Bond to hydrogen, length, relaxed length, force on H away from its neighbour:
C1–H19 2.174 2.045 -0.0362
C1–H20 2.004 2.041 0.0130
C2–H21 2.012 2.048 0.0137
C3–H22 2.096 2.070 -0.0098
C5–H23 2.128 2.067 -0.0150
C5–H24 2.170 2.059 -0.0294
C6–H25 2.150 2.049 -0.0265
C7–H26 2.133 2.054 -0.0195
C9–H27 2.070 2.045 -0.0082
C10–H28 1.894 2.043 0.0683
C11–H29 1.934 2.043 0.0448
C12–H30 2.174 2.043 -0.0366
C13–H31 1.970 2.043 0.0278
C15–H32 2.141 2.041 -0.0305
C16–H33 2.143 2.038 -0.0308
C17–H34 2.029 2.034 0.0017

# CC(=O)O[C@@H](CC#N)N(C)C

Energy above the relaxed shape: 0.0196 hartree

atom x y z Fx Fy Fz
C1 5.446 -1.411 -1.467 0.0748 -0.0456 0.0008
C2 3.885 0.085 0.170 -0.0369 0.0085 0.0137
O3 4.518 1.624 1.725 0.0011 -0.0010 -0.0035
O4 1.410 -0.541 -0.286 -0.0004 0.0192 0.0155
C5 -0.425 0.943 1.250 -0.0037 -0.0152 -0.0119
C6 -0.632 3.647 0.161 0.0018 -0.0174 0.0280
C7 -0.465 3.742 -2.529 -0.0057 0.0019 0.0247
N8 -0.344 3.905 -4.668 0.0038 0.0019 -0.0454
N9 -2.788 -0.368 1.369 -0.0040 0.0007 -0.0450
C10 -3.998 -0.769 -1.235 0.0019 0.0408 0.0510
C11 -2.603 -2.801 2.566 0.0162 -0.0006 0.0366
H12 5.249 -0.981 -3.413 -0.0127 0.0056 -0.0186
H13 7.562 -1.040 -1.107 -0.0346 -0.0067 0.0014
H14 5.091 -3.523 -1.232 0.0024 0.0299 -0.0018
H15 0.323 0.990 3.144 0.0040 0.0044 0.0051
H16 0.945 4.683 0.943 0.0032 0.0052 0.0012
H17 -2.382 4.442 0.884 -0.0012 0.0028 -0.0035
H18 -4.365 1.089 -2.027 0.0026 -0.0028 -0.0059
H19 -5.774 -1.577 -0.807 -0.0193 -0.0118 0.0001
H20 -2.935 -1.936 -2.420 0.0195 -0.0166 -0.0194
H21 -1.449 -4.210 1.603 0.0001 0.0005 -0.0080
H22 -1.674 -2.536 4.464 -0.0115 -0.0031 -0.0154
H23 -4.485 -3.557 2.865 -0.0012 -0.0007 0.0004

Bond to hydrogen, length, relaxed length, force on H away from its neighbour:
C1–H12 2.003 2.057 0.0205
C1–H13 2.178 2.047 -0.0345
C1–H14 2.154 2.056 -0.0299
C5–H15 2.037 2.057 0.0063
C6–H16 2.042 2.058 0.0056
C6–H17 2.054 2.056 0.0009
C10–H18 2.053 2.054 -0.0007
C10–H19 1.998 2.055 0.0220
C10–H20 1.974 2.070 0.0320
C11–H21 2.060 2.071 0.0035
C11–H22 2.130 2.058 -0.0191
C11–H23 2.050 2.055 0.0014

# CNC(=O)CN=[N+]=[N-]

Energy above the relaxed shape: 0.2569 hartree

atom x y z Fx Fy Fz
C1 -3.612 -1.972 -1.918 -0.1572 0.1689 0.0815
N2 -1.629 -0.557 -0.718 -0.2834 0.2171 -0.0988
C3 0.152 -1.496 -0.032 0.3942 -0.1999 0.1030
O4 1.059 -3.864 -0.131 -0.0539 0.0867 0.0040
C5 2.708 0.564 1.099 -0.0355 -0.2006 -0.0572
N6 1.827 2.899 1.099 -0.2161 -0.1257 -0.0756
N7 3.241 4.234 1.771 0.2749 0.2998 0.1090
N8 4.816 5.752 2.274 -0.0623 -0.0569 -0.0121
H9 -3.222 -3.631 -2.341 0.0499 -0.1456 -0.0571
H10 -5.328 -2.358 -0.369 0.0462 0.0065 -0.0232
H11 -5.034 -0.742 -3.090 0.0468 -0.0244 0.0030
H12 -1.788 1.680 -0.421 0.0042 -0.0823 -0.0129
H13 4.270 -0.164 -0.177 -0.0165 0.0276 0.0066
H14 2.725 -0.886 2.568 0.0087 0.0287 0.0298

Bond to hydrogen, length, relaxed length, force on H away from its neighbour:
C1–H9 1.756 2.051 0.1624
C1–H10 2.344 2.059 -0.0502
C1–H11 2.216 2.052 -0.0452
N2–H12 2.262 1.897 -0.0834
C5–H13 2.144 2.061 -0.0253
C5–H14 2.064 2.061 0.0011

# CC(C)C[C@@H](N)O

Energy above the relaxed shape: 0.1331 hartree

atom x y z Fx Fy Fz
C1 -1.029 -1.148 3.116 -0.0032 -0.0432 -0.0167
C2 -1.318 -1.522 0.163 0.1586 -0.0075 0.0546
C3 -3.649 -2.377 -0.874 -0.0646 0.0073 0.0286
C4 -0.292 0.941 -0.724 0.0249 0.0002 -0.1247
C5 2.416 2.230 -0.373 -0.0391 -0.1661 0.1523
N6 4.472 0.409 -0.810 -0.0718 0.0064 0.0367
O7 2.493 4.377 -1.309 0.0078 0.1360 -0.1416
H8 0.923 -0.578 3.829 -0.0274 -0.0215 -0.0130
H9 -2.247 0.329 3.518 -0.0252 0.0360 0.0145
H10 -1.978 -2.826 3.940 0.0195 0.0064 0.0098
H11 0.517 -2.908 -0.327 -0.0527 0.0220 0.0086
H12 -4.151 -4.193 0.079 -0.0009 0.0104 -0.0197
H13 -5.245 -0.963 -0.395 0.0213 -0.0204 -0.0050
H14 -3.517 -2.353 -2.875 -0.0032 -0.0130 -0.0192
H15 -1.695 2.338 -0.536 -0.0149 0.0268 0.0086
H16 -0.234 0.687 -3.103 -0.0040 0.0094 0.0467
H17 2.333 2.332 2.016 0.0127 0.0138 -0.0597
H18 4.360 -0.139 -2.523 0.0065 -0.0204 -0.0570
H19 6.062 1.118 -0.349 0.0516 0.0219 0.0088
H20 2.336 4.358 -3.418 0.0040 -0.0046 0.0874

Bond to hydrogen, length, relaxed length, force on H away from its neighbour:
C1–H8 2.155 2.057 -0.0348
C1–H9 1.956 2.064 0.0459
C1–H10 2.096 2.060 -0.0101
C2–H11 2.351 2.063 -0.0559
C3–H12 2.111 2.060 -0.0176
C3–H13 2.185 2.063 -0.0299
C3–H14 2.005 2.059 0.0188
C4–H15 1.989 2.065 0.0301
C4–H16 2.393 2.074 -0.0475
C5–H17 2.393 2.057 -0.0595
N6–H18 1.802 1.913 0.0600
N6–H19 1.801 1.910 0.0564
O7–H20 2.115 1.815 -0.0874

# ClCc1cc(-c2ccncc2)no1

Energy above the relaxed shape: 0.0368 hartree

atom x y z Fx Fy Fz
Cl1 -8.670 0.054 0.866 0.0020 -0.0001 0.0038
C2 -6.588 0.744 3.397 -0.0140 -0.0506 0.0501
C3 -3.910 0.570 2.568 -0.0037 -0.0032 0.0062
C4 -2.752 0.056 0.352 0.0000 -0.0005 -0.0013
C5 -0.132 0.229 0.959 0.0002 0.0003 -0.0006
C6 2.049 -0.148 -0.713 0.0000 0.0000 0.0004
C7 4.496 -0.300 0.251 0.0000 -0.0003 -0.0003
C8 6.485 -0.660 -1.417 0.0003 0.0002 -0.0003
N9 6.212 -0.868 -3.922 -0.0001 -0.0001 0.0002
C10 3.864 -0.717 -4.821 -0.0006 0.0001 0.0001
C11 1.740 -0.363 -3.314 0.0003 -0.0001 -0.0006
N12 0.213 0.803 3.345 -0.0008 0.0001 0.0003
O13 -2.189 1.023 4.384 0.0005 0.0001 -0.0003
H14 -7.014 2.641 4.059 -0.0017 -0.0038 0.0046
H15 -7.082 -0.994 5.365 0.0175 0.0578 -0.0630
H16 -3.630 -0.393 -1.420 0.0000 0.0000 0.0001
H17 4.829 -0.151 2.258 0.0000 0.0001 0.0003
H18 8.401 -0.793 -0.715 -0.0001 0.0001 0.0001
H19 3.662 -0.885 -6.850 0.0001 0.0000 0.0002
H20 -0.108 -0.249 -4.176 0.0001 0.0000 0.0000

Bond to hydrogen, length, relaxed length, force on H away from its neighbour:
C2–H14 2.054 2.054 -0.0017
C2–H15 2.672 2.054 -0.0872
C4–H16 2.028 2.028 -0.0001
C7–H17 2.040 2.040 0.0003
C8–H18 2.045 2.045 -0.0001
C10–H19 2.046 2.046 -0.0002
C11–H20 2.042 2.042 -0.0001